Enthalpies of isomers, calculated (isolated molecules, 298.15 K):

**C12H21N5O2 (±0.3 kcal/mol)**

isomer: relative enthalpy (kcal/mol)
CC(=O)N[C@H]1CNC[C@@H]([C@H](N)CCc2cnno2)C1: 0.0
CC(=O)N[C@H]1CNC[C@@H]([C@@H](N)CCc2cnno2)C1: 1.6
CC(=O)N[C@H]1CNC[C@H]([C@@H](N)CCc2cnno2)C1: 1.9
CC(=O)N[C@H]1CNC[C@H]([C@H](N)CCc2cnno2)C1: 2.9

**C6H9Br2NO2 (±0.5 kcal/mol)**

O/N=C/[C@]1(Br)OCCC[C@@H]1Br: 0.0
O=[N+]([O-])[C@H]1CC[C@@H](Br)C[C@@H]1Br: 8.0

**C8H20N4O2 (±0.2 kcal/mol)**

NCCCO[C@]1(NO)CNC[C@H](N)C1: 0.0
NCCCO[C@]1(NO)CNC[C@@H](N)C1: 2.3

**C8H11NO3 (±0.2 kcal/mol)**

CC(=O)C/C=C/[C@H](C=O)C(N)=O: 0.0
CC(=O)C/C=C\[C@H](C=O)C(N)=O: 1.1

**C16H22N2O3S (±0.3 kcal/mol)**

O=C(O)c1c[nH]cc1NC(=O)[C@H]1CCS[C@@H]2CCCCC[C@@H]21: 0.0
O=C(O)c1c[nH]cc1NC(=O)[C@H]1CCS[C@@H]2CCCCC[C@H]21: 0.1
O=C(O)c1c[nH]cc1NC(=O)[C@H]1CCS[C@H]2CCCCC[C@@H]21: 0.5
O=C(O)c1c[nH]cc1NC(=O)[C@H]1CCS[C@H]2CCCCC[C@H]21: 0.7

**C10H21NO2 (±0.2 kcal/mol)**

CO[C@H](O)C[C@@H]1CC[C@H](N(C)C)C1: 0.0
CO[C@H](O)C[C@H]1CC[C@@H](N(C)C)C1: 0.1
CO[C@H](O)C[C@H]1CC[C@H](N(C)C)C1: 0.2
CO[C@H](O)C[C@@H]1CC[C@@H](N(C)C)C1: 0.4